Bonds broken and formed (calculated, gas phase, 298.15 K, bond dissociation enthalpies in kJ/mol, from a machine-learned potential, ±2 kJ/mol)

CC(C)c1cnc[nH]1 + O → CC(O)c1cnc[nH]1 + C: ΔH 27 kJ/mol
  broken: C-C in CC(C)c1cnc[nH]1 316, O-H in O 496
  formed: C-O in CC(O)c1cnc[nH]1 347, C-H in C 438

CS(=O)(=O)c1cnc[nH]1 + OO → O + CS(=O)(=O)c1cnc(O)[nH]1: ΔH -299 kJ/mol
  broken: H-C in CS(=O)(=O)c1cnc[nH]1 492, O-O in OO 210
  formed: H-O in O 496, C-O in CS(=O)(=O)c1cnc(O)[nH]1 505